Calculated electron affinities of radicals (gas phase, 298.15 K, machine-learned potential, ±0.02 eV):

radical: anion, electron affinity (eV)
[C]#CC(N)C(=O)NCS(C)(=O)=O: [C-]#CC(N)C(=O)NCS(C)(=O)=O, 3.826
C#C[C](N)C(=O)NCS(C)(=O)=O: C#C[C-](N)C(=O)NCS(C)(=O)=O, 1.869
C#CC(N)C(=O)[N]CS(C)(=O)=O: C#CC(N)C(=O)[N-]CS(C)(=O)=O, 3.931
C#CC(N)C(=O)N[CH]S(C)(=O)=O: C#CC(N)C(=O)N[CH-]S(C)(=O)=O, 2.147
C#CC(N)C(=O)NCS([CH2])(=O)=O: C#CC(N)C(=O)NCS([CH2-])(=O)=O, 2.557